**Computed bonds broken and formed (isolated molecules, 298.15 K, bond dissociation enthalpies in kJ/mol, ±2 kJ/mol)**

C#CCC(=O)c1cccc(SC)c1 + hydrogen bromide, Br -> C#CCC(=O)c1cccc(Br)c1 + methanethiol, CS; broken C-S in C#CCC(=O)c1cccc(SC)c1 363.6, Br-H in hydrogen bromide, Br 364.7; formed C-Br in C#CCC(=O)c1cccc(Br)c1 342.0, S-H in methanethiol, CS 360.3; ΔH 728.3 - 702.3 = 26.0 kJ/mol

COc1ccc2ccc(Cl)cc2n1 + hydrogen, [H][H] -> methanol, CO + Clc1ccc2cccnc2c1; broken O-C in COc1ccc2ccc(Cl)cc2n1 441.3, H-H in hydrogen, [H][H] 435.4; formed O-H in methanol, CO 438.1, C-H in Clc1ccc2cccnc2c1 444.9; ΔH 876.7 - 883.0 = -6.3 kJ/mol

CC1CCCCC1[N+](=O)[O-] + chloromethane, CCl -> CCC1CCCCC1[N+](=O)[O-] + hydrogen chloride, Cl; broken C-H in CC1CCCCC1[N+](=O)[O-] 429.1, C-Cl in chloromethane, CCl 349.7; formed C-C in CCC1CCCCC1[N+](=O)[O-] 376.2, H-Cl in hydrogen chloride, Cl 431.1; ΔH 778.8 - 807.3 = -28.5 kJ/mol